**Calculated reaction thermochemistry (gas phase, 298.15 K, ±0.019 to 0.04 eV)**

reaction                                                                                                                     heat of reaction (eV)
CC(Cl)CCl + chlorine (ClCl) = CC(Cl)(Cl)CCl + hydrogen chloride (Cl)                                                         -1.157
CC(Cl)CCl + chlorine (ClCl) = ClCC(Cl)CCl + hydrogen chloride (Cl)                                                           -1.137
CC(Cl)CCl + water (O) = CC(Cl)CO + hydrogen chloride (Cl)                                                                    0.188
CC(Cl)CCl + methane (C) = 2 chloroethane (CCCl)                                                                              0.203
N#CC(O)(Cc1ccc(F)cc1)B(O)O + nitric acid (O[N+](=O)[O-]) = N#CC(O)(Cc1ccc(F)cc1[N+](=O)[O-])B(O)O + water (O)                -1.094
N#CC(O)(Cc1ccc(F)cc1)B(O)O + water (O) = NC(=O)C(O)(Cc1ccc(F)cc1)B(O)O                                                       -1.124
N#CC(O)(Cc1ccc(F)cc1)B(O)O = N#CC(=Cc1ccc(F)cc1)B(O)O + water (O)                                                            0.019
N#CC(O)(Cc1ccc(F)cc1)B(O)O + chlorine (ClCl) = N#CC(O)(Cc1ccc(F)c(Cl)c1)B(O)O + hydrogen chloride (Cl)                       -1.147
Cc1ccc(-c2ccc(Cl)cc2)s1 + chlorine (ClCl) = Cc1sc(-c2ccc(Cl)cc2)cc1Cl + hydrogen chloride (Cl)                               -1.238
Cc1ccc(-c2ccc(Cl)cc2)s1 + nitric acid (O[N+](=O)[O-]) = Cc1sc(-c2ccc(Cl)cc2)cc1[N+](=O)[O-] + water (O)                      -1.278
Cc1ccc(-c2ccc(Cl)cc2)s1 + chlorine (ClCl) = Cc1ccc(-c2ccc(Cl)c(Cl)c2)s1 + hydrogen chloride (Cl)                             -1.181
Cc1ccc(-c2ccc(Cl)cc2)s1 + chlorine (ClCl) = ClCc1ccc(-c2ccc(Cl)cc2)s1 + hydrogen chloride (Cl)                               -1.145
CP(CF)NC1CCCC1 + chlorine (ClCl) = CP(NC1CCCC1)C(F)Cl + hydrogen chloride (Cl)                                               -1.329
CP(CF)NC1CCCC1 + chlorine (ClCl) = FCP(CCl)NC1CCCC1 + hydrogen chloride (Cl)                                                 -1.128
O=[N+]([O-])c1cc2ccc(C3CC3)cc2o1 + nitric acid (O[N+](=O)[O-]) = O=[N+]([O-])c1cc2ccc(C3CC3)c([N+](=O)[O-])c2o1 + water (O)  -0.924
O=[N+]([O-])c1cc2ccc(C3CC3)cc2o1 + hydrogen ([H][H]) = CCCc1ccc2cc([N+](=O)[O-])oc2c1                                        -1.548
O=[N+]([O-])c1cc2ccc(C3CC3)cc2o1 + hydrogen ([H][H]) = CC(C)c1ccc2cc([N+](=O)[O-])oc2c1                                      -1.586
O=[N+]([O-])c1cc2ccc(C3CC3)cc2o1 + 3 hydrogen ([H][H]) = Nc1cc2ccc(C3CC3)cc2o1 + 2 water (O)                                 -5.037
CC(=O)OC(=O)CC1CCC1 + chlorine (ClCl) = CC(=O)OC(=O)CC1(Cl)CCC1 + hydrogen chloride (Cl)                                     -1.399
CC(=O)OC(=O)CC1CCC1 + chlorine (ClCl) = O=C(CCl)OC(=O)CC1CCC1 + hydrogen chloride (Cl)                                       -1.015
CC(=O)OC(=O)CC1CCC1 + hydrogen ([H][H]) = CCC(C)CC(=O)OC(C)=O                                                                -1.512
CC(=O)OC(=O)CC1CCC1 + methane (C) = ethane (CC) + O=COC(=O)CC1CCC1                                                           0.327